Calculated bond dissociation enthalpies (isolated molecules, 298.15 K, machine-learned potential, ±2 kJ/mol)

C#CC1CCCC(Cc2ccccc2)N1

bond  radicals formed                  bond dissociation enthalpy (kJ/mol)
C-C   [C]#C + [CH]1CCCC(Cc2ccccc2)N1   490.6
C-C   C#CC1CCC[CH]N1 + [CH2]c1ccccc1   307.2
C-C   C#CC1CCCC([CH2])N1 + [c]1ccccc1  439.7
C-H   [C]#CC1CCCC(Cc2ccccc2)N1 + [H]   551.6
C-H   C#C[C]1CCCC(Cc2ccccc2)N1 + [H]   343.7
C-H   C#CC1[CH]CCC(Cc2ccccc2)N1 + [H]  423.7
C-H   C#CC1C[CH]CC(Cc2ccccc2)N1 + [H]  416.2
C-H   C#CC1CC[CH]C(Cc2ccccc2)N1 + [H]  420.9
C-H   C#CC1CCC[C](Cc2ccccc2)N1 + [H]   385.4
C-H   C#CC1CCCC([CH]c2ccccc2)N1 + [H]  387.6
C-H   C#CC1CCCC(Cc2[c]cccc2)N1 + [H]   470.8
C-H   C#CC1CCCC(Cc2c[c]ccc2)N1 + [H]   470.5
C-H   C#CC1CCCC(Cc2cc[c]cc2)N1 + [H]   472.3
N-H   C#CC1CCCC(Cc2ccccc2)[N]1 + [H]   409.2

C#CC1CCCC(F)N1

bond  radicals formed          bond dissociation enthalpy (kJ/mol)
C-C   [C]#C + FC1CCC[CH]N1     493.4
C-F   C#CC1CCC[CH]N1 + [F]     479.8
C-H   [C]#CC1CCCC(F)N1 + [H]   558.0
C-H   C#C[C]1CCCC(F)N1 + [H]   343.4
C-H   C#CC1[CH]CCC(F)N1 + [H]  425.1
C-H   C#CC1C[CH]CC(F)N1 + [H]  417.0
C-H   C#CC1CC[CH]C(F)N1 + [H]  421.6
C-H   C#CC1CCC[C](F)N1 + [H]   409.8
N-H   C#CC1CCCC(F)[N]1 + [H]   420.8

C#CC1CCCC(N)N1

bond  radicals formed          bond dissociation enthalpy (kJ/mol)
C-C   [C]#C + NC1CCC[CH]N1     487.5
C-N   C#CC1CCC[CH]N1 + [NH2]   348.5
C-H   [C]#CC1CCCC(N)N1 + [H]   557.3
C-H   C#C[C]1CCCC(N)N1 + [H]   337.5
C-H   C#CC1[CH]CCC(N)N1 + [H]  421.8
C-H   C#CC1C[CH]CC(N)N1 + [H]  413.8
C-H   C#CC1CC[CH]C(N)N1 + [H]  420.8
C-H   C#CC1CCC[C](N)N1 + [H]   381.6
N-H   C#CC1CCCC([NH])N1 + [H]  423.4
N-H   C#CC1CCCC(N)[N]1 + [H]   402.6

C#CC1CCCC(NC(C)=O)N1

bond  radicals formed                 bond dissociation enthalpy (kJ/mol)
C-C   [C]#C + CC(=O)NC1CCC[CH]N1      490.7
C-N   C#CC1CCC[CH]N1 + CC([NH])=O     385.8
C-N   C#CC1CCCC([NH])N1 + C[C]=O      404.0
C-C   C#CC1CCCC(N[C]=O)N1 + [CH3]     367.9
C-H   [C]#CC1CCCC(NC(C)=O)N1 + [H]    554.8
C-H   C#C[C]1CCCC(NC(C)=O)N1 + [H]    341.2
C-H   C#CC1[CH]CCC(NC(C)=O)N1 + [H]   424.1
C-H   C#CC1C[CH]CC(NC(C)=O)N1 + [H]   416.9
C-H   C#CC1CC[CH]C(NC(C)=O)N1 + [H]   418.1
C-H   C#CC1CCC[C](NC(C)=O)N1 + [H]    388.5
N-H   C#CC1CCCC([N]C(C)=O)N1 + [H]    447.3
C-H   C#CC1CCCC(NC([CH2])=O)N1 + [H]  411.7
N-H   C#CC1CCCC(NC(C)=O)[N]1 + [H]    401.0

C#CC1CCCCN1

bond  radicals formed       bond dissociation enthalpy (kJ/mol)
C-C   [C]#C + [CH]1CCCCN1   489.8
C-H   [C]#CC1CCCCN1 + [H]   551.9
C-H   C#C[C]1CCCCN1 + [H]   339.4
C-H   C#CC1[CH]CCCN1 + [H]  423.5
C-H   C#CC1C[CH]CCN1 + [H]  416.4
C-H   C#CC1CC[CH]CN1 + [H]  422.7
C-H   C#CC1CCC[CH]N1 + [H]  387.7
N-H   C#CC1CCCC[N]1 + [H]   405.2

C1CC(C2CC2)NC(C2CC2)C1

bond  radicals formed                  bond dissociation enthalpy (kJ/mol)
C-C   [CH]1CCCC(C2CC2)N1 + [CH]1CC1    389.3
C-H   [CH]1CC(C2CC2)NC(C2CC2)C1 + [H]  413.9
C-H   [CH]1CCC(C2CC2)NC1C1CC1 + [H]    421.4
C-H   C1C[C](C2CC2)NC(C2CC2)C1 + [H]   379.7
C-H   C1CC([C]2CC2)NC(C2CC2)C1 + [H]   450.4
C-H   [CH]1CC1C1CCCC(C2CC2)N1 + [H]    455.4
N-H   C1CC(C2CC2)[N]C(C2CC2)C1 + [H]   401.1